**Geometry and vibrations, calculated (gas phase, Å, at the energy minimum)**

**C[Si](C)(C)N(N)[C@H]1C[C@H](C(=O)O)C1, C8H18N2O2Si**

31
C[Si](C)(C)N(N)[C@H]1C[C@H](C(=O)O)C1 C8H18N2O2Si
C -0.7133 -0.7557 2.4537
C 2.3097 1.2900 -1.3427
H 1.6376 -0.6172 -2.1638
C 0.8594 1.5958 -0.9151
H 0.2259 1.6900 -1.7951
H 0.7072 2.4304 -0.2348
H 2.7329 -0.8816 -0.7771
C 0.7667 0.1635 -0.3338
O 4.5653 1.7615 -0.8306
H -2.9774 -2.4897 -0.3820
C -2.4586 -2.4398 0.5766
H 1.0548 0.1778 0.7154
H -0.2877 0.2256 2.6649
H -3.4358 0.5737 -0.1780
H -3.6559 0.3925 1.5548
H 0.0928 -1.4892 2.4847
H -1.4115 -0.9921 3.2588
N -0.4443 -0.6024 -0.4502
C 1.9761 -0.2280 -1.2069
C 3.3181 1.6964 -0.3158
Si -1.6070 -0.7980 0.8212
H -1.1421 -1.6337 -2.0136
H 2.6334 1.6189 -2.3256
H -1.7612 -0.1238 -1.9113
H -2.4588 1.5314 0.9366
H 5.1466 1.9810 -0.0917
C -2.9063 0.5491 0.7767
H -3.2050 -2.6018 1.3561
O 3.0967 1.9095 0.8503
H -1.7436 -3.2623 0.6176
N -0.9149 -0.6720 -1.7993

Vibrational wavenumbers, cm⁻¹: 21, 31, 46, 51, 120, 143, 150, 166, 178, 181, 192, 204, 224, 227, 267, 301, 315, 329, 392, 406, 471, 578, 613, 626, 651, 674, 688, 697, 754, 758, 772, 805, 822, 825, 858, 860, 876, 914, 940, 953, 1002, 1035, 1076, 1098, 1128, 1167, 1194, 1229, 1235, 1258, 1276, 1280, 1287, 1290, 1296, 1300, 1311, 1415, 1434, 1458, 1459, 1462, 1464, 1470, 1471, 1479, 1493, 1671, 1804, 3021, 3027, 3030, 3073, 3076, 3099, 3106, 3107, 3108, 3112, 3115, 3120, 3123, 3142, 3146, 3456, 3558, 3771
Zero-point energy: 164.1 kcal/mol
Entropy at 298.15 K (vibrations below 60 cm^-1 counted as 60): 541.9 J/(mol K)
Rotational constants (GHz): 1.419, 0.344, 0.320

**C[Si](C)(C)N(N)c1ccsn1, C6H13N3SSi**

24
C[Si](C)(C)N(N)c1ccsn1 C6H13N3SSi
C 1.0371 1.2809 -1.7912
H -1.2162 0.1445 3.1863
H 1.2530 -2.4199 -0.4273
H -2.4633 1.5693 0.7888
Si -0.7776 -0.1757 0.7828
H 0.3395 0.8453 2.7374
H -2.8862 -1.3961 1.1459
N 0.6757 -0.5461 -0.1246
C -1.9901 -1.5660 0.5462
H -1.5535 -2.5159 0.8514
C 1.3700 0.0365 -1.1624
N 2.4413 -0.5751 -1.6408
H -2.2965 -1.6485 -0.4973
H 1.9536 2.4189 -3.4282
C -0.3227 -0.0066 2.5777
C -1.5582 1.4138 0.1972
S 3.0920 0.3188 -2.8657
C 1.9338 1.5597 -2.7781
N 1.1963 -1.7825 0.3615
H 2.1608 -1.6196 0.6344
H -1.8580 1.3763 -0.8501
H 0.2057 1.9095 -1.5281
H 0.1814 -0.9041 2.9337
H -0.9178 2.2826 0.3506

Vibrational wavenumbers, cm⁻¹: 6, 40, 134, 144, 157, 162, 178, 189, 223, 225, 245, 273, 292, 297, 331, 393, 470, 503, 633, 664, 681, 689, 693, 701, 761, 774, 774, 798, 843, 863, 869, 870, 890, 894, 989, 1067, 1099, 1227, 1286, 1287, 1288, 1295, 1335, 1412, 1442, 1455, 1465, 1466, 1468, 1475, 1485, 1563, 1688, 3027, 3030, 3031, 3104, 3108, 3110, 3123, 3128, 3129, 3241, 3275, 3447, 3515
Zero-point energy: 119.7 kcal/mol
Entropy at 298.15 K (vibrations below 60 cm^-1 counted as 60): 481.8 J/(mol K)
Rotational constants (GHz): 1.724, 0.483, 0.429

**C[Si](C)(C)N(O)[C@@]12CCC[C@@H]1CCNC2, C11H24N2OSi**

39
C[Si](C)(C)N(O)[C@@]12CCC[C@@H]1CCNC2 C11H24N2OSi
H 0.5050 -2.9028 1.7942
H -2.0490 -0.7914 -0.4904
C -1.0790 -1.2802 -0.6104
O -1.4220 1.4013 0.6372
N -1.2566 -2.7003 -0.3363
H 1.0284 3.7385 -0.1491
H -1.1535 -0.3792 2.1616
C 2.1263 -0.5860 1.3667
H -2.4416 1.8691 -1.8759
C -0.2620 -0.8765 1.7793
H 1.8211 -0.4711 -0.8107
H -1.1541 1.8458 1.4466
H 2.8047 -1.3845 1.6642
N -0.1553 0.9101 0.1009
C 0.1699 3.6328 -0.8137
C -1.5336 1.7224 -2.4606
H -0.6845 -2.5664 3.0383
H 1.2334 -0.8626 3.3653
C -0.4372 -2.3806 1.9902
H 1.5690 2.1043 -3.1974
H 1.4125 0.3977 -2.8041
C -1.5184 -2.9444 1.0772
H -0.4263 -3.2095 -0.6134
H -2.4787 -2.4788 1.3171
C 1.4843 1.3952 -2.3704
H 1.4290 -2.0244 -0.1138
H 2.7279 0.3113 1.2359
H 0.3272 4.2887 -1.6717
H -0.7175 3.9820 -0.2868
H 2.4053 1.4561 -1.7904
Si -0.0235 1.8666 -1.3743
H -1.6342 -4.0175 1.2280
H -1.5975 0.7501 -2.9493
C -0.0729 -0.5462 0.2856
H -0.7854 -1.1648 -1.6565
C 1.0231 -0.3536 2.4242
H -1.5073 2.4864 -3.2405
C 1.3894 -0.9486 0.0628
H 0.9335 0.7106 2.6404

Vibrational wavenumbers, cm⁻¹: 22, 56, 78, 118, 132, 146, 150, 178, 181, 189, 197, 215, 229, 258, 264, 274, 320, 338, 355, 382, 404, 416, 455, 487, 540, 622, 638, 681, 683, 691, 698, 718, 764, 773, 776, 785, 808, 832, 864, 865, 868, 872, 908, 926, 931, 970, 990, 1023, 1029, 1035, 1077, 1085, 1131, 1154, 1172, 1188, 1204, 1247, 1250, 1271, 1278, 1286, 1287, 1293, 1305, 1313, 1323, 1332, 1341, 1357, 1373, 1376, 1395, 1401, 1456, 1463, 1465, 1467, 1473, 1481, 1483, 1485, 1488, 1494, 1499, 1504, 1518, 3013, 3024, 3025, 3027, 3029, 3030, 3049, 3056, 3059, 3067, 3077, 3081, 3088, 3089, 3102, 3107, 3110, 3111, 3120, 3122, 3125, 3156, 3511, 3794
Zero-point energy: 217.0 kcal/mol
Entropy at 298.15 K (vibrations below 60 cm^-1 counted as 60): 549.1 J/(mol K)
Rotational constants (GHz): 0.872, 0.403, 0.361